Bonds broken and formed (calculated, gas phase, 298.15 K, bond dissociation enthalpies in kJ/mol, ±2 kJ/mol):

C#CCC(N)CN + water, O -> hydroxylamine, NO + C#CCC(C)N: ΔH 167.0 kJ/mol
  broken: N-C in C#CCC(N)CN 364.5, O-H in water, O 496.4
  formed: N-O in hydroxylamine, NO 265.9, C-H in C#CCC(C)N 428.0

C=Cc1nccc(CN)n1 + hydrogen sulfide, S -> C=Cc1nccc(S)n1 + methylamine, CN: ΔH 22.4 kJ/mol
  broken: C-C in C=Cc1nccc(CN)n1 384.1, S-H in hydrogen sulfide, S 380.5
  formed: C-S in C=Cc1nccc(S)n1 354.4, C-H in methylamine, CN 387.8

N#Cc1cccnc1Cl + hydrogen fluoride, F -> N#Cc1cccnc1F + hydrogen chloride, Cl: ΔH 0.1 kJ/mol
  broken: C-Cl in N#Cc1cccnc1Cl 385.5, F-H in hydrogen fluoride, F 570.3
  formed: C-F in N#Cc1cccnc1F 524.6, Cl-H in hydrogen chloride, Cl 431.1

CN(C)CS(=O)(=O)NC[N+](=O)[O-] + methane, C -> CS(=O)(=O)NC[N+](=O)[O-] + trimethylamine, CN(C)C: ΔH 24.1 kJ/mol
  broken: S-C in CN(C)CS(=O)(=O)NC[N+](=O)[O-] 292.2, C-H in methane, C 438.0
  formed: S-C in CS(=O)(=O)NC[N+](=O)[O-] 319.3, C-H in trimethylamine, CN(C)C 386.8

CCC(=O)C(=O)CO + hydrogen peroxide, OO -> water, O + CC(O)C(=O)C(=O)CO: ΔH -265.5 kJ/mol
  broken: H-C in CCC(=O)C(=O)CO 373.1, O-O in hydrogen peroxide, OO 209.5
  formed: H-O in water, O 496.4, C-O in CC(O)C(=O)C(=O)CO 351.7